Bond dissociation enthalpies (calculated, gas phase, 298.15 K, machine-learned potential, ±2 kJ/mol)

N#Cc1c[nH]c(CN)n1

bond: radicals formed | bond dissociation enthalpy (kJ/mol)
- C-C: [C]#N + NCc1n[c]c[nH]1 | 582
- C-C: N#Cc1c[nH][c]n1 + [CH2]N | 442
- C-N: [CH2]c1nc(C#N)c[nH]1 + amino radical, [NH2] | 322
- C-H: N#Cc1[c][nH]c(CN)n1 + hydrogen atom, [H] | 508
- N-H: N#CC1=C[N]C(CN)=N1 + hydrogen atom, [H] | 411
- C-H: N#Cc1c[nH]c([CH]N)n1 + hydrogen atom, [H] | 343
- N-H: N#Cc1c[nH]c(C[NH])n1 + hydrogen atom, [H] | 419

CC(=O)c1cccc(C(N)=O)n1

- C-C: methyl radical, [CH3] + NC(=O)c1cccc([C]=O)n1 | 369
- C-C: acetyl radical, C[C]=O + NC(=O)c1ccc[c]n1 | 394
- C-C: CC(=O)c1ccc[c]n1 + N[C]=O | 417
- C-N: CC(=O)c1cccc([C]=O)n1 + amino radical, [NH2] | 438
- C-H: [CH2]C(=O)c1cccc(C(N)=O)n1 + hydrogen atom, [H] | 402
- C-H: CC(=O)c1[c]ccc(C(N)=O)n1 + hydrogen atom, [H] | 484
- C-H: CC(=O)c1c[c]cc(C(N)=O)n1 + hydrogen atom, [H] | 471
- C-H: CC(=O)c1cc[c]c(C(N)=O)n1 + hydrogen atom, [H] | 485
- N-H: CC(=O)c1cccc(C([NH])=O)n1 + hydrogen atom, [H] | 488